Tautomeric equilibria, calculated (gas phase, 298.15 K, ±3 kJ/mol):

tautomer A: tautomer B, ΔH (A to B) (kJ/mol), ΔG (A to B) (kJ/mol), B at equilibrium (%)
C=CC(=C=O)CC=C(O)O: C=CC(=C=O)CCC(=O)O, -108, -105, >99
COCN(C1=CC(=O)C(Cl)C=C1)c1nn[nH]n1: COCN(c1ccc(Cl)c(O)c1)c1nn[nH]n1, -91, -87, >99
COCN(c1ccc(Cl)c(O)c1)c1nnn[nH]1: COCN(c1ccc(Cl)c(O)c1)c1nn[nH]n1, -2, -1, 57
COCN(C1=CC(=O)C(Cl)C=C1)c1nnn[nH]1: COCN(c1ccc(Cl)c(O)c1)c1nn[nH]n1, -92, -89, >99
CC(O)=CNS(=O)(=O)c1cccc(C)c1: CC(=O)CNS(=O)(=O)c1cccc(C)c1, -28, -31, >99
C=C(O)CNS(=O)(=O)c1cccc(C)c1: CC(=O)CNS(=O)(=O)c1cccc(C)c1, -54, -55, >99